**Calculated conformers (gas phase, atoms numbered as in the SMILES, hydrogens last, machine-learned potential, ±0.4 kJ/mol)**

CO[C@](O)(Cl)COC(F)(F)F:

{"conformer": "1", "shape": "C1-O2-C3-O4 52°; O2-C3-O4-H15 178°; O2-C3-C6-O7 -175°; C3-C6-O7-C8 175°; C6-O7-C8-F9 -62°", "delta_e_kj_per_mol": 0.00}
{"conformer": "2", "shape": "C1-O2-C3-O4 51°; O2-C3-O4-H15 73°; O2-C3-C6-O7 -71°; C3-C6-O7-C8 -170°; C6-O7-C8-F9 -58°; hydrogen bond O4-H···O7 2.23 Å", "delta_e_kj_per_mol": 5.47}
{"conformer": "3", "shape": "C1-O2-C3-O4 51°; O2-C3-O4-H15 72°; O2-C3-C6-O7 -73°; C3-C6-O7-C8 174°; C6-O7-C8-F9 178°", "delta_e_kj_per_mol": 5.67}
{"conformer": "4", "shape": "C1-O2-C3-O4 55°; O2-C3-O4-H15 -110°; O2-C3-C6-O7 56°; C3-C6-O7-C8 -175°; C6-O7-C8-F9 -59°", "delta_e_kj_per_mol": 10.13}
{"conformer": "5", "shape": "C1-O2-C3-O4 179°; O2-C3-O4-H15 -41°; O2-C3-C6-O7 69°; C3-C6-O7-C8 175°; C6-O7-C8-F9 61°", "delta_e_kj_per_mol": 11.27}

CS[C@H]1CO[C@H](P(=O)(O)O)C1:

{"conformer": "1", "shape": "C1-S2-C3-C4 172°; O5-C6-P7-O8 -83°; C6-P7-O9-H19 -45°; C6-P7-O10-H20 130°; hydrogen bond O9-H···O5 2.24 Å", "delta_e_kj_per_mol": 0.00}
{"conformer": "2", "shape": "C1-S2-C3-C4 176°; O5-C6-P7-O8 167°; C6-P7-O9-H19 -39°; C6-P7-O10-H20 -144°; hydrogen bond O9-H···O5 2.22 Å", "delta_e_kj_per_mol": 3.63}
{"conformer": "3", "shape": "C1-S2-C3-C4 175°; O5-C6-P7-O8 171°; C6-P7-O9-H19 -141°; C6-P7-O10-H20 -41°; hydrogen bond O10-H···O5 2.28 Å", "delta_e_kj_per_mol": 3.94}
{"conformer": "4", "shape": "C1-S2-C3-C4 70°; O5-C6-P7-O8 172°; C6-P7-O9-H19 -42°; C6-P7-O10-H20 -142°; hydrogen bond O9-H···O5 2.29 Å", "delta_e_kj_per_mol": 5.07}
{"conformer": "5", "shape": "C1-S2-C3-C4 175°; O5-C6-P7-O8 -162°; C6-P7-O9-H19 36°; C6-P7-O10-H20 136°; hydrogen bond O9-H···O5 2.18 Å", "delta_e_kj_per_mol": 5.41}

FC(F)(F)OCC[C@H](Cl)CCl:

{"conformer": "1", "shape": "F1-C2-O5-C6 61°; C2-O5-C6-C7 180°; O5-C6-C7-C8 -60°; C6-C7-C8-Cl9 -62°; C7-C8-C10-Cl11 -66°", "delta_e_kj_per_mol": 0.00}
{"conformer": "2", "shape": "F1-C2-O5-C6 -60°; C2-O5-C6-C7 179°; O5-C6-C7-C8 -62°; C6-C7-C8-Cl9 -63°; C7-C8-C10-Cl11 -173°", "delta_e_kj_per_mol": 6.10}
{"conformer": "3", "shape": "F1-C2-O5-C6 -176°; C2-O5-C6-C7 101°; O5-C6-C7-C8 179°; C6-C7-C8-Cl9 -64°; C7-C8-C10-Cl11 -67°", "delta_e_kj_per_mol": 7.42}
{"conformer": "4", "shape": "F1-C2-O5-C6 -177°; C2-O5-C6-C7 98°; O5-C6-C7-C8 51°; C6-C7-C8-Cl9 176°; C7-C8-C10-Cl11 52°", "delta_e_kj_per_mol": 8.87}
{"conformer": "5", "shape": "F1-C2-O5-C6 177°; C2-O5-C6-C7 -103°; O5-C6-C7-C8 -172°; C6-C7-C8-Cl9 67°; C7-C8-C10-Cl11 -59°", "delta_e_kj_per_mol": 9.90}

O=C(O)C[C@H](O)[C@H](O)F:

{"conformer": "1", "shape": "O1-C2-O3-H10 2°; O1-C2-C4-C5 -44°; C2-C4-C5-O6 52°; C4-C5-O6-H14 -37°; C4-C5-C7-O8 168°; hydrogen bond O6-H···O1 1.89 Å; hydrogen bond O8-H···O6 2.07 Å", "delta_e_kj_per_mol": 0.00}
{"conformer": "2", "shape": "O1-C2-O3-H10 1°; O1-C2-C4-C5 13°; C2-C4-C5-O6 -62°; C4-C5-O6-H14 63°; C4-C5-C7-O8 169°; hydrogen bond O6-H···O1 2.08 Å; hydrogen bond O8-H···O6 2.08 Å", "delta_e_kj_per_mol": 0.26}
{"conformer": "3", "shape": "O1-C2-O3-H10 0°; O1-C2-C4-C5 1°; C2-C4-C5-O6 -169°; C4-C5-O6-H14 -59°; C4-C5-C7-O8 176°; hydrogen bond O8-H···O6 2.19 Å", "delta_e_kj_per_mol": 6.69}
{"conformer": "4", "shape": "O1-C2-O3-H10 -4°; O1-C2-C4-C5 129°; C2-C4-C5-O6 63°; C4-C5-O6-H14 -44°; C4-C5-C7-O8 176°; hydrogen bond O8-H···O6 2.14 Å", "delta_e_kj_per_mol": 8.52}
{"conformer": "5", "shape": "O1-C2-O3-H10 0°; O1-C2-C4-C5 -44°; C2-C4-C5-O6 -67°; C4-C5-O6-H14 -58°; C4-C5-C7-O8 177°; hydrogen bond O8-H···O6 2.20 Å", "delta_e_kj_per_mol": 9.87}

COC(=O)c1ccc2c(F)c[nH]c2c1:

{"conformer": "1", "shape": "C1-O2-C3-O4 0°; O2-C3-C5-C6 0°", "delta_e_kj_per_mol": 0.00}
{"conformer": "2", "shape": "C1-O2-C3-O4 0°; O2-C3-C5-C6 -180°", "delta_e_kj_per_mol": 0.96}
{"conformer": "3", "shape": "C1-O2-C3-O4 1°; O2-C3-C5-C6 -176°", "delta_e_kj_per_mol": 5.92}

CC(=O)C/C=N/OC(=O)C[S@](C)=O:

{"conformer": "1", "shape": "C1-C2-C4-C5 85°; C2-C4-C5-N6 -114°; C5-N6-O7-C8 -163°; N6-O7-C8-O9 -179°; O7-C8-C10-S11 86°", "delta_e_kj_per_mol": 0.00}
{"conformer": "2", "shape": "C1-C2-C4-C5 -171°; C2-C4-C5-N6 127°; C5-N6-O7-C8 -179°; N6-O7-C8-O9 0°; O7-C8-C10-S11 -98°", "delta_e_kj_per_mol": 5.05}
{"conformer": "3", "shape": "C1-C2-C4-C5 171°; C2-C4-C5-N6 -126°; C5-N6-O7-C8 -173°; N6-O7-C8-O9 1°; O7-C8-C10-S11 -93°", "delta_e_kj_per_mol": 5.54}
{"conformer": "4", "shape": "C1-C2-C4-C5 -169°; C2-C4-C5-N6 127°; C5-N6-O7-C8 174°; N6-O7-C8-O9 -179°; O7-C8-C10-S11 -77°", "delta_e_kj_per_mol": 5.74}
{"conformer": "5", "shape": "C1-C2-C4-C5 175°; C2-C4-C5-N6 -124°; C5-N6-O7-C8 180°; N6-O7-C8-O9 -177°; O7-C8-C10-S11 -79°", "delta_e_kj_per_mol": 6.06}